# Heats of reaction, computed (isolated molecules, 298.15 K, machine-learned potential, ±3 kJ/mol)

reaction	type	reaction enthalpy (kJ/mol)	Gibbs energy of reaction (kJ/mol)
C#CN(OCSC)c1nnn[nH]1 + chlorine (ClCl) -> C#CN(OC(Cl)SC)c1nnn[nH]1 + hydrogen chloride (Cl)	chlorination of a saturated carbon	-115	-114
C#CN(OCSC)c1nnn[nH]1 + chlorine (ClCl) -> C#CN(OCSCCl)c1nnn[nH]1 + hydrogen chloride (Cl)	chlorination of a saturated carbon	-107	-104
C#CN(OCSC)c1nnn[nH]1 + hydrogen peroxide (OO) -> C#CN(OCS(C)=O)c1nnn[nH]1 + water (O)	oxidation of the sulfur atom with hydrogen peroxide	-220	-211
C#CN(OCSC)c1nnn[nH]1 + hydrogen ([H][H]) -> C=CN(OCSC)c1nnn[nH]1	hydrogenation of the C#C bond to C=C	-221	-183
COCNS(=O)(=O)CS(C)(=O)=O + chlorine (ClCl) -> COCNS(=O)(=O)C(Cl)S(C)(=O)=O + hydrogen chloride (Cl)	chlorination of a saturated carbon	-68	-65
COCNS(=O)(=O)CS(C)(=O)=O + chlorine (ClCl) -> COCNS(=O)(=O)CS(=O)(=O)CCl + hydrogen chloride (Cl)	chlorination of a saturated carbon	-81	-77